Calculated geometry (gas phase, Å, at the energy minimum)

C[C@@H](C1CCCCCC1)[C@H]1C[C@H]2[C@@H]3CCCC[C@@H]3O[C@H]2N1, C19H33NO

Rotational constants (GHz): 0.848, 0.122, 0.118

54
C19H33NO
H 1.3846 -1.0134 1.3827
C 3.8097 -1.5859 2.2562
H 1.9466 2.7547 0.7388
H 5.3153 -0.8816 3.6266
H 4.0489 0.4285 1.5050
H -4.5087 0.5507 -1.7914
C -4.0255 0.7555 -2.7510
H 3.3079 1.9054 0.0087
H -4.1988 0.0615 -4.7843
C 2.2283 2.0379 -0.0339
H -2.7495 -2.9318 -3.0160
H -2.4741 -1.8122 -4.3424
C -2.5222 0.5253 -2.6000
C 1.9670 -0.0180 4.0015
H 1.9914 2.4850 -0.9986
O -2.5820 -1.2110 -1.0691
C 3.4154 -0.4429 1.3174
C -0.0146 0.9363 0.0787
H 4.1806 -2.0112 4.3238
C 1.4935 0.7105 0.1428
H -0.3495 2.5346 -1.3857
H 0.0180 0.9439 -2.0638
H 1.4630 0.5018 4.8183
H -4.2050 1.8085 -2.9779
N -0.7654 -0.3135 0.1831
H 0.4634 0.7953 2.7114
H -0.7496 -0.7227 1.1054
C 1.9312 -0.0634 1.4037
C 4.2573 -1.1517 3.6542
H 1.7371 0.0657 -0.7093
H 4.6169 -2.1662 1.8061
H 2.9615 -2.2699 2.3371
C -1.9979 1.0963 -1.2805
C -2.1978 -0.9611 -2.4215
H -4.8776 -2.2676 -4.1848
H -0.3000 1.6561 0.8623
H -1.9906 0.9406 -3.4599
H 3.6725 0.0491 5.3236
C -4.6475 -0.1484 -3.8077
C -4.4170 -1.6110 -3.4456
C -2.9260 -1.9090 -3.3509
C 1.5482 0.6600 2.6958
H -2.6074 1.9328 -0.9381
C -0.5128 1.4660 -1.2631
H -1.1160 -1.1144 -2.5143
H -4.8902 -1.8222 -2.4845
C 3.4762 0.0199 4.2505
H 1.9797 1.6658 2.6914
H 1.6047 -1.0504 4.0271
H -5.7147 0.0592 -3.8974
H 3.6140 -0.7487 0.2869
C -2.1130 -0.1098 -0.3096
H -2.8418 0.0297 0.4917
H 3.8624 0.9612 3.8510

C[C@@H]([C@@H]1CCCCC[C@@H]1C#N)[C@]1(C=O)CC[C@@H]2CCN[C@@H]2C1, C19H30N2O

Rotational constants (GHz): 0.632, 0.152, 0.146

52
C19H30N2O
H 2.9494 4.4081 -1.7362
H 1.3677 4.1397 0.0594
H 4.5561 0.2209 0.0135
H 4.8128 2.9038 -1.7712
O 0.1847 0.3794 -2.3199
H 4.8349 2.7740 -0.0137
H -4.1564 -0.3152 0.8124
C -4.1557 -2.5999 -0.4577
H -2.2604 -3.5390 -0.8618
C 2.5483 -0.5615 0.1076
C 0.1584 -1.0657 0.7300
H 1.2325 -0.5667 2.5495
C -3.6196 -0.1311 -0.1196
H -0.3422 0.2048 2.4296
H 3.2237 1.1640 -1.8960
N 2.1616 3.5127 0.0352
H 3.7370 4.8938 -0.2224
C 1.0741 -0.1131 -0.1105
C -2.1209 0.0331 0.1632
H 0.6210 -2.0549 0.6187
H -2.0088 0.5770 1.1029
H -4.6475 -3.2825 -1.1533
H -4.8286 -2.4926 0.3973
C -1.9617 -2.4410 0.9306
C 0.7318 -0.3837 -1.5612
H -4.9537 -0.9700 -1.5699
H -1.1653 -3.1108 1.2674
C -3.9969 -1.2299 -1.1148
C -2.6807 -2.0409 2.1452
H -0.2271 -1.5027 2.8222
C 4.1837 2.8472 -0.8851
C 3.2679 4.0614 -0.7436
H 2.8271 -1.2562 -0.6914
H -1.1983 -1.6012 -0.8308
H 1.2318 1.5256 1.2673
C 1.8292 2.2556 -0.6405
C 3.5406 0.5991 0.1448
C 3.2193 1.6418 -0.9132
H -1.6942 0.6604 -0.6191
H -3.9816 0.8291 -0.4895
H 1.0106 -1.4017 -1.9047
H -0.0991 1.7020 0.1394
N -3.2588 -1.7362 3.0999
C -2.8690 -3.2704 0.0051
H -3.1223 -4.2014 0.5153
C -1.2872 -1.2508 0.2017
H -3.2729 -1.2747 -1.9341
H 1.3338 2.4394 -1.5997
C 0.9342 1.3749 0.2293
H 3.5105 1.0862 1.1226
H 2.6203 -1.1302 1.0354
C 0.2059 -0.7101 2.2142

C[C@@H]([C@@H]1CCCCC[C@H]1C#N)[C@@]1(C=O)CC[C@H]2CCN[C@H]2C1, C19H30N2O

Rotational constants (GHz): 0.403, 0.210, 0.182

52
C19H30N2O
C -0.4793 -1.1475 -1.2306
C 2.9537 -2.3802 1.3130
C -1.6815 3.5674 0.4587
C 2.0426 -0.6701 -1.2961
H -3.3541 -1.2783 -1.3653
H 0.3389 -1.0503 0.7598
H -0.2228 4.7669 1.4679
C 1.1696 -2.7812 -0.1572
H -0.0338 1.1585 -0.1622
C -1.5819 -0.0728 -0.9988
H 0.5358 3.1999 3.1024
H 4.2805 -1.4933 -0.2087
C 0.0065 -1.8150 0.0559
H 0.4791 3.4430 0.5728
H -1.9026 4.4802 -0.0946
H 0.6516 1.0769 1.9678
H -2.7793 2.2212 -0.7973
H 2.0447 -0.0840 -0.3717
H -1.7334 0.3824 -1.9851
N 1.7255 -3.1619 1.1573
O -1.3152 -3.3302 -1.8990
H 3.6040 -2.8332 2.0586
C -0.3619 3.7148 1.2173
C -0.3247 1.3924 2.3509
H 2.6931 -1.3789 1.6662
C -1.7311 2.3985 -0.5396
H -2.3874 1.2004 1.7082
H -0.4217 0.9418 3.3405
H -2.4925 3.4400 1.1775
H 0.7940 -0.9877 -2.9964
H 2.4524 -2.6654 -1.9250
C -1.0558 2.7944 -1.7824
C -0.3362 2.9086 2.5138
H -3.6442 0.1238 -0.3487
C -1.1178 1.0629 -0.0553
N -0.4869 3.0967 -2.7439
C -1.4026 0.8115 1.4343
H -1.3836 -1.7605 -3.1504
H 0.5095 0.5413 -2.2152
H -1.2132 3.1943 3.1024
H -0.8055 -2.3620 0.5343
H 2.8410 -0.2647 -1.9196
H -1.4477 -0.2603 1.6123
C 0.7089 -0.5116 -2.0136
C 3.5631 -2.3058 -0.0850
H 4.0728 -3.2447 -0.3078
H 0.7941 -3.6728 -0.6541
H -2.8362 -1.2943 0.3112
C -2.9257 -0.6657 -0.5729
C 2.3284 -2.1335 -0.9795
H 1.9754 -4.1419 1.1304
C -1.1067 -2.1698 -2.1571

C[C@@H]([C@@H]1CCCCC[C@H]1C#N)[C@]1(C=O)CC[C@@H]2CCN[C@H]2C1, C19H30N2O

Rotational constants (GHz): 0.582, 0.157, 0.149

52
C19H30N2O
H -0.6931 1.5930 1.9722
H 5.5086 0.7862 -3.0503
C 0.2722 -0.4241 -1.5364
C 2.3819 -0.4575 -0.1556
C 0.9253 0.2955 -2.7370
C -2.7696 1.7981 1.5362
H -0.2063 1.8805 -0.3992
H -1.5724 -2.0087 2.4276
H 0.3936 1.2228 -2.9575
C -3.5506 -1.2167 2.2184
C 4.7065 0.0525 -3.0048
H 2.5017 1.5310 -1.9342
H 2.7774 -1.4669 -2.0120
H 4.6411 0.5105 -1.0176
C -2.2688 -2.4657 0.5367
N -2.3633 -3.1847 -0.3652
H -4.1924 -0.3408 0.3432
H -5.4383 -0.4507 1.5602
H 1.1032 0.4705 2.5512
H -2.7035 2.7911 1.9847
H 0.3826 -1.5051 -1.6425
H -1.7431 -0.0562 0.1516
C 0.7522 1.4705 -0.0221
C -4.1496 1.2273 1.8452
H -3.4324 -0.8410 3.2360
H 3.0350 -0.1185 -4.4090
H 2.4698 -1.4440 0.2997
H -2.6746 1.9448 0.4554
C 2.4000 0.5781 -2.4638
H 3.4956 1.5501 -4.0962
H -4.3237 1.2872 2.9238
C 0.8977 -0.0299 -0.1850
C -1.3512 -0.2884 1.1429
H -0.8005 -0.2317 -1.5426
C 2.9839 -0.4921 -1.5518
H -4.8997 1.8681 1.3780
C 0.1330 -0.7110 0.9950
H 5.0489 -0.8394 -3.5283
C 3.3807 0.5700 -3.6363
H 0.1332 -1.7715 0.7192
H 0.8228 -0.3371 -3.6207
H 0.2679 -0.9613 3.1450
H -4.0773 -2.1674 2.3015
O 1.5604 2.2081 0.4901
C 0.8732 -0.5704 2.3263
C -2.1546 -1.5106 1.6473
H 2.9385 0.2428 0.4705
C -1.5796 0.9609 2.0085
C -4.3831 -0.2185 1.4134
H -1.6983 0.6876 3.0604
N 4.4294 -0.2958 -1.5958
H 1.8097 -1.1215 2.3234

C[C@@H]([C@@H]1CCCCC[C@@H]2CCN[C@@H]21)n1cccn1, C15H25N3

Rotational constants (GHz): 0.701, 0.327, 0.299

43
C15H25N3
H -1.4679 1.6166 2.1770
C -0.0637 -0.0319 0.6748
H 0.9306 4.3743 -1.7868
C -0.4702 -1.6868 -2.2065
C 3.1122 0.0099 0.8989
C -2.1172 -2.5791 -0.4522
H 2.0889 2.3124 1.8060
C -1.8859 -1.6256 -1.6186
C 1.2446 3.6693 -1.0365
H 3.4679 -1.0092 0.7605
H -2.8232 1.6868 1.0320
H 2.8126 0.2490 -1.2012
C 0.9586 -0.4812 -0.3812
H -2.6105 -1.8755 -2.3959
H -3.0588 -0.6953 1.0278
H 2.5643 0.0433 1.8402
H 1.2122 4.7504 0.9221
C -0.9478 -1.1011 1.3846
H -0.5420 -1.6819 -3.2957
H -0.0321 0.4149 -2.0731
H -0.4499 -1.3150 2.3331
C 1.3876 3.8588 0.3485
H -0.1615 -2.8422 0.4041
H 3.9760 0.6683 0.9760
H -0.5760 1.8338 -0.0443
C -2.2603 -0.3373 1.6747
C 0.4530 -0.5292 -1.8279
H -3.1391 -2.4538 -0.0875
C -1.9438 1.1139 1.3214
N 1.9305 1.8166 -0.2552
C -1.1394 -2.4667 0.7151
C 2.2387 0.3894 -0.2856
H -2.0935 -0.6010 -1.3089
N -1.0268 0.9594 0.1989
H -2.5884 -0.4534 2.7061
C 1.8329 2.6396 0.8148
H 0.0051 -2.6387 -1.9454
H 0.5177 0.4149 1.4985
H 1.2949 -1.4886 -0.1126
N 1.5716 2.4307 -1.3987
H -1.4778 -3.1605 1.4897
H 1.3361 -0.5915 -2.4690
H -2.0602 -3.6069 -0.8222

C[C@@H]([C@@H]1CCCCC[C@H]2CCN[C@H]21)n1cccn1, C15H25N3

Rotational constants (GHz): 0.707, 0.314, 0.256

43
C15H25N3
H -1.1828 0.2022 1.6513
H -0.7853 5.0355 -1.9911
C -0.1646 3.0534 -2.8217
H 1.9222 -1.4024 -0.7824
H 1.9879 -3.5439 -0.3233
H -1.1447 -3.5615 0.1808
H 0.0723 -0.1416 -0.8710
C 0.3317 0.2530 0.1138
C -0.9461 0.7974 0.7685
H -3.0397 1.0460 0.4125
C -2.1494 0.7999 -0.1719
C 0.9826 -3.1503 1.5678
H -2.0295 1.5965 -0.9103
N 2.0680 -1.4944 0.2146
H 2.1769 0.9086 -0.7677
C -2.3189 -1.7989 -0.0730
H 1.2618 -0.5204 1.8809
H 3.0915 -3.1827 0.9988
H 0.5734 -4.1585 1.5204
C 1.9823 1.9858 1.0570
H -0.4129 -2.4083 -0.9006
C -0.0429 -2.0691 1.2123
H 0.4300 4.0080 0.2392
N 0.4819 2.0052 -2.3153
C 1.3741 1.3465 -0.1768
C -2.3912 -0.5168 -0.9142
H -2.7208 -1.6123 0.9282
H -1.6988 -0.6061 -1.7545
H 1.3468 -2.9848 2.5829
C 0.2906 3.5785 -0.7362
C -0.3163 4.0761 -1.8713
H -0.6690 -1.8500 2.0796
H 2.5951 1.2469 1.5682
H 2.6227 2.8213 0.7783
C 2.1240 -2.9281 0.5673
H -2.9945 -2.5225 -0.5321
H -0.7913 1.8148 1.1323
H -0.4855 3.0322 -3.8490
H 1.2266 2.3445 1.7550
C -0.9492 -2.4945 0.0505
C 0.9165 -0.8992 0.9108
N 0.7587 2.3488 -1.0445
H -3.3840 -0.4547 -1.3641